## Bonds broken and formed (calculated, gas phase, 298.15 K, bond dissociation enthalpies in kcal/mol, from a machine-learned potential, ±0.5 kcal/mol)

O=C(NCS)c1cccc(C2CC2)c1 + [H][H] (hydrogen) -> NCS + O=Cc1cccc(C2CC2)c1
Broken: N-C in O=C(NCS)c1cccc(C2CC2)c1 96.2, H-H in [H][H] (hydrogen) 104.1
Formed: N-H in NCS 100.7, C-H in O=Cc1cccc(C2CC2)c1 90.8
ΔH = 200.3 - 191.5 = 8.8 kcal/mol

N#CCOP(=O)(O)O + [H][H] (hydrogen) -> O=P(O)(O)O (phosphoric acid) + CC#N (acetonitrile)
Broken: O-C in N#CCOP(=O)(O)O 79.6, H-H in [H][H] (hydrogen) 104.1
Formed: O-H in O=P(O)(O)O (phosphoric acid) 114.7, C-H in CC#N (acetonitrile) 96.3
ΔH = 183.7 - 211.0 = -27.3 kcal/mol

CC(N)CCCO + N (ammonia) -> NCCCO + CCN (ethylamine)
Broken: C-C in CC(N)CCCO 84.1, N-H in N (ammonia) 107.2
Formed: C-N in NCCCO 88.5, C-H in CCN (ethylamine) 91.7
ΔH = 191.3 - 180.2 = 11.1 kcal/mol

C#Cc1nccc(F)n1 + C (methane) -> Cc1nccc(F)n1 + C#C (acetylene)
Broken: C-C in C#Cc1nccc(F)n1 133.4, C-H in C (methane) 104.7
Formed: C-C in Cc1nccc(F)n1 103.8, C-H in C#C (acetylene) 133.2
ΔH = 238.1 - 237.0 = 1.1 kcal/mol